## Calculated isomers of C9H17NS2 (gas phase, 298.15 K, from a machine-learned potential, ±0.2 kcal/mol)

| isomer | ΔH relative to the lowest isomer listed (kcal/mol) |
| --- | --- |
| C1CSCC[C@H]2SCNC[C@@H]2C1 | 0.0 |
| C1CSCC[C@H]2SCNC[C@H]2C1 | 3.9 |